## Heats of reaction (computed, gas phase, 298.15 K, from a machine-learned potential, ±0.7 kcal/mol)

| reaction | type | reaction enthalpy (kcal/mol) | Gibbs energy of reaction (kcal/mol) | log10 K |
| --- | --- | --- | --- | --- |
| CCOC(=O)CC(C)C + ClCl → CCOC(=O)CC(C)CCl + Cl | chlorination of a saturated carbon | -29.4 | -28.6 | 20.9 |
| COC(C)(OC)OC(C)=O + ClCl → COC(C)(OC)OC(=O)CCl + Cl | chlorination of a saturated carbon | -23.3 | -22.5 | 16.5 |
| C=Cc1cccc(CCC(=O)O)c1 + ClCl → C=Cc1cccc(CC(Cl)C(=O)O)c1 + Cl | chlorination of a saturated carbon | -26.0 | -25.4 | 18.6 |
| FC(F)C1C=CCCC1c1cccs1 + ClCl → FC(F)C1C=CC(Cl)CC1c1cccs1 + Cl | chlorination of a saturated carbon | -29.8 | -29.1 | 21.4 |
| CC(=O)CC1CO1 + CN → CN=C(C)CC1CO1 + O | imine formation with methylamine | -0.9 | -0.2 | 0.1 |
| COC(CC1CC1)=NCOC(C)=O + C → CC + COC(CC1CC1)=NCOC=O | exchange of groups with methane | 11.7 | 10.7 | -7.8 |
| OB(O)c1ccsn1 + O[N+](=O)[O-] → O=[N+]([O-])c1csnc1B(O)O + O | nitration of the aromatic ring with nitric acid | -24.4 | -22.4 | 16.4 |
| N#CC(N)C(=O)NCC(F)(F)F + O → NC(=O)C(N)C(=O)NCC(F)(F)F | addition of water to the C≡N bond | -28.1 | -16.0 | 11.7 |